Calculated tautomeric equilibria (gas phase, 298.15 K, machine-learned potential, ±0.02 eV)

| tautomer A | tautomer B | ΔH (A to B) (eV) | ΔG (A to B) (eV) |
| --- | --- | --- | --- |
| N#CCC=CC(=O)CCc1ccccc1 | N#CCC=CC(O)=CCc1ccccc1 | 0.321 | 0.351 |
| N#CCC=CC(=O)CCc1ccccc1 | N#CC=CC=C(O)CCc1ccccc1 | 0.221 | 0.262 |
| N#CCC=CC(=O)CCc1ccccc1 | N#CC=CCC(O)=CCc1ccccc1 | 0.399 | 0.434 |
| N#CCC=CC(=O)CCc1ccccc1 | N#CC=CCC(=O)CCc1ccccc1 | -0.068 | -0.034 |
| CSc1cccc(C(N)=O)c1N | CSc1cccc(C(=N)O)c1N | 0.577 | 0.586 |
| CSc1cccc(C(N)=O)c1N | CSC1=CC=CC(C(N)=O)C1=N | 1.309 | 1.291 |
| CSc1cccc(C(N)=O)c1N | CSC1=CC=CC(C(=N)O)C1=N | 1.799 | 1.801 |
| NC(=O)C1CCCC([N+](=O)[O-])C1 | N=C(O)C1CCCC([N+](=O)[O-])C1 | 0.538 | 0.544 |
| NC(=O)C1CCCC([N+](=O)[O-])C1 | NC(=O)C1CCCC(=[N+]([O-])O)C1 | 0.524 | 0.496 |
| NC(=O)C1CCCC([N+](=O)[O-])C1 | NC(O)=C1CCCC([N+](=O)[O-])C1 | 0.962 | 0.991 |
| NC(=O)C1CCCC([N+](=O)[O-])C1 | N=C(O)C1CCCC(=[N+]([O-])O)C1 | 1.043 | 1.037 |
| CC(C)C1CC(C(N)=O)C(=O)O1 | CC(C)C1CC(C(N)=O)=C(O)O1 | 0.538 | 0.522 |
| CC(C)C1CC(C(N)=O)C(=O)O1 | CC(C)C1CC(C(=N)O)C(=O)O1 | 0.598 | 0.610 |
| CC(C)C1CC(C(N)=O)C(=O)O1 | CC(C)C1CC(=C(N)O)C(=O)O1 | 0.440 | 0.453 |
| CC(C)C1CC(C(N)=O)C(=O)O1 | CC(C)C1CC(C(=N)O)=C(O)O1 | 1.241 | 1.249 |
| CC(C)c1nccnc1C(=O)c1nnc[nH]1 | CC(C)c1nccnc1C(O)=C1N=CN=N1 | 0.802 | 0.824 |
| CC(C)c1nccnc1C(=O)c1nnc[nH]1 | CC(C)=c1nccnc1=C(O)c1nc[nH]n1 | 0.842 | 0.873 |
| CC(C)c1nccnc1C(=O)c1nnc[nH]1 | CC(C)=C1NC=CN=C1C(=O)c1ncn[nH]1 | 0.688 | 0.681 |
| CC(C)c1nccnc1C(=O)c1nnc[nH]1 | CC(C)=C1NC=CN=C1C(=O)c1nc[nH]n1 | 0.894 | 0.869 |
| CNC(=O)CC(=O)OC | CN=C(O)C=C(O)OC | 1.124 | 1.181 |
| CNC(=O)CC(=O)OC | CN=C(O)CC(=O)OC | 0.591 | 0.609 |
| CNC(=O)CC(=O)OC | CNC(=O)C=C(O)OC | 0.466 | 0.491 |
| CNC(=O)CC(=O)OC | CNC(O)=CC(=O)OC | 0.322 | 0.351 |
| Sc1nc(-c2ccccc2)c[nH]1 | S=c1[nH]cc(-c2ccccc2)[nH]1 | -0.236 | -0.191 |
| Sc1nc(-c2ccccc2)c[nH]1 | Sc1ncc(-c2ccccc2)[nH]1 | 0.042 | 0.044 |
| C=CCC(=O)ON=C | C=CC=C(O)ON=C | 0.669 | 0.683 |